Proton affinities, computed (isolated molecules, 298.15 K, machine-learned potential, ±1.9 kJ/mol)

**CNC1CNCO1**

ion formed: atom | proton affinity (kJ/mol)
- C[NH2+]C1CNCO1: N | 935.4
- CNC1C[NH2+]CO1: N | 917.2

**Nc1ccccc1CO**

- [NH3+]c1ccccc1CO: N | 913.0